**Calculated reaction enthalpies from bond strengths (gas phase, 298.15 K, bond dissociation enthalpies in kcal/mol, ±0.6 kcal/mol)**

CC(C)(C)c1nccc(OC(F)(F)F)n1 + chlorine (ClCl) → hydrogen chloride (Cl) + CC(C)(C)c1ncc(Cl)c(OC(F)(F)F)n1
Broken: H-C in CC(C)(C)c1nccc(OC(F)(F)F)n1 116.7, Cl-Cl in chlorine (ClCl) 57.8
Formed: H-Cl in hydrogen chloride (Cl) 103.0, C-Cl in CC(C)(C)c1ncc(Cl)c(OC(F)(F)F)n1 97.1
ΔH = 174.5 - 200.1 = -25.6 kcal/mol